# Geometry, computed (gas phase, Å, at the energy minimum)

## C=C/C=C(\CN)C(=O)c1ccc(F)cc1, C12H12FNO

27
C=C/C=C(\CN)C(=O)c1ccc(F)cc1
C -1.2534 -1.3309 -0.6775
C -0.6611 0.4668 1.0103
H 0.3587 3.3151 -0.5883
C 2.9656 0.7588 -2.2710
C 0.1803 1.2955 0.1065
H 3.0011 -0.3227 -2.2817
C 0.0647 2.7863 0.3162
H -1.1005 -0.6310 -1.4860
H 0.5179 2.8633 2.2866
H 1.1611 -0.3674 -0.7196
H -1.1522 -1.4997 2.6994
C 1.0964 0.7151 -0.6982
N 0.8508 3.3012 1.4367
C -1.6836 -2.6213 -0.9641
H -1.8624 -2.9491 -1.9769
C -1.0471 -0.9280 0.6427
H -0.9775 3.0353 0.5085
O -1.0393 0.9382 2.0724
H -1.8778 -3.8459 2.1959
C 2.0647 1.4121 -1.5241
C -1.6977 -3.1283 1.4097
H 1.8194 3.0267 1.3296
H 3.6814 1.2883 -2.8816
F -2.2905 -4.7448 -0.1823
H 2.0562 2.4941 -1.5305
C -1.2877 -1.8322 1.6802
C -1.8874 -3.4955 0.0873

Rotational constants (GHz): 1.012, 0.325, 0.260

## COC/C=C/[C@H]1C[C@H]1c1ccc(Cl)cc1, C13H15ClO

30
COC/C=C/[C@H]1C[C@H]1c1ccc(Cl)cc1
H -2.9997 0.4111 -3.0739
H 3.8135 1.6615 -0.4451
C -0.5774 -1.1604 1.7909
C 0.2286 -0.5500 -2.6825
H -2.6481 -0.4685 1.4430
Cl -0.7802 0.7893 -4.8001
H 1.6911 -0.0519 2.8332
H 1.0036 -1.5875 -0.9796
C 2.8165 1.6037 -0.0180
C -0.0133 0.1887 1.6291
C 0.1233 -1.1576 -1.4394
C -2.2168 -0.6439 -1.3633
H -0.5601 0.8692 0.9821
C -0.9042 0.0149 -3.2558
H -3.1713 -0.6823 -0.8562
H 1.1743 -0.5043 -3.2023
C -2.0684 -1.3562 1.6537
O 2.9264 1.9775 1.3379
C -2.1299 -0.0290 -2.6089
C 1.6687 1.9899 1.9938
C 1.1142 0.6157 2.2012
H 2.1514 2.2851 -0.5592
H -1.0020 -2.9346 0.5615
H 2.4312 0.5872 -0.1297
H 1.8497 2.4815 2.9489
H -2.5490 -2.0733 2.3010
C -1.1643 -1.8644 0.5757
H -0.0646 -1.7957 2.4999
H 0.9536 2.5950 1.4228
C -1.0968 -1.2107 -0.7608

Rotational constants (GHz): 0.648, 0.326, 0.236